# Bond dissociation enthalpies (calculated, isolated molecules, 298.15 K, ±0.02 eV)

## CS(=O)(=O)COc1cccc(C(=O)O)c1

| bond | radicals formed | bond dissociation enthalpy (eV) |
| --- | --- | --- |
| C-S | methyl radical ([CH3]) + O=C(O)c1cccc(OC[S](=O)=O)c1 | 3.135 |
| C-S | C[S](=O)=O + [CH2]Oc1cccc(C(=O)O)c1 | 2.852 |
| C-O | [CH2]S(C)(=O)=O + [O]c1cccc(C(=O)O)c1 | 2.900 |
| C-O | CS(=O)(=O)C[O] + O=C(O)c1c[c]ccc1 | 4.426 |
| C-C | CS(=O)(=O)COc1c[c]ccc1 + O=[C]O | 4.625 |
| C-O | CS(=O)(=O)COc1cccc([C]=O)c1 + hydroxyl radical ([OH]) | 4.760 |
| C-H | [CH2]S(=O)(=O)COc1cccc(C(=O)O)c1 + hydrogen atom ([H]) | 4.550 |
| C-H | CS(=O)(=O)[CH]Oc1cccc(C(=O)O)c1 + hydrogen atom ([H]) | 4.208 |
| C-H | CS(=O)(=O)COc1[c]ccc(C(=O)O)c1 + hydrogen atom ([H]) | 4.905 |
| C-H | CS(=O)(=O)COc1c[c]cc(C(=O)O)c1 + hydrogen atom ([H]) | 4.910 |
| C-H | CS(=O)(=O)COc1cc[c]c(C(=O)O)c1 + hydrogen atom ([H]) | 4.980 |
| O-H | CS(=O)(=O)COc1cccc(C([O])=O)c1 + hydrogen atom ([H]) | 4.758 |
| C-H | CS(=O)(=O)COc1[c]c(C(=O)O)ccc1 + hydrogen atom ([H]) | 4.947 |

## CC(=O)ON1CCN(N)CC1

| bond | radicals formed | bond dissociation enthalpy (eV) |
| --- | --- | --- |
| C-C | methyl radical ([CH3]) + NN1CCN(O[C]=O)CC1 | 3.986 |
| C-O | acetyl radical (C[C]=O) + NN1CCN([O])CC1 | 2.904 |
| N-O | CC([O])=O + NN1CC[N]CC1 | 2.385 |
| N-N | CC(=O)ON1CC[N]CC1 + amino radical ([NH2]) | 2.800 |
| C-H | [CH2]C(=O)ON1CCN(N)CC1 + hydrogen atom ([H]) | 4.267 |
| C-H | CC(=O)ON1[CH]CN(N)CC1 + hydrogen atom ([H]) | 4.209 |
| C-H | CC(=O)ON1C[CH]N(N)CC1 + hydrogen atom ([H]) | 4.081 |
| N-H | CC(=O)ON1CCN([NH])CC1 + hydrogen atom ([H]) | 3.562 |